Isomers, computed (isolated molecules, 298.15 K, machine-learned potential, ±0.6 kcal/mol)

C12H14ClP:

isomer                                          ΔH relative to the lowest isomer listed (kcal/mol)
CP(C)[C@H]1[C@@H]2[C@@H](c3ccc(Cl)cc3)[C@@H]21  16.8
CP(C)CC=C=Cc1ccc(Cl)cc1                         1.9
CP(C)C1=C[C@@H](c2ccc(Cl)cc2)C1                 0.0

C10H15N3O2:

isomer                                 ΔH relative to the lowest isomer listed (kcal/mol)
CCOc1nc(CC)ncc1NC(C)=O                 1.0
CN[C@@H]1CC[C@@H](C(=O)c2ncco2)CN1     36.1
CCOCN(C)c1ncccc1C(N)=O                 17.0
COc1cc(NC(=O)CC(C)C)ncn1               0.0
NN[C@@]1(Oc2ccccc2)NCCCO1              45.0
O=C(Nc1cnno1)C1CCCCCC1                 46.7
c1cc(CCC[C@@H]2CCOCO2)nnn1             71.8
COC(=O)[C@@H]1CCNCCc2nc[nH]c21         16.0
c1nc(C[C@@H]2CCN[C@@H]3COC[C@H]23)no1  51.8
O=C(NC1CCCCCC1)c1ncno1                 33.6
CCC(C)(C)c1nc(OCCC#N)no1               45.5
CCOCN1C[C@@H](OC)c2nccnc21             44.7

C7H7FN2O4S:

isomer                              ΔH relative to the lowest isomer listed (kcal/mol)
O=[N+]([O-])c1cccc(S(=O)(=O)NCF)c1  0.0
O=[N+]([O-])CNS(=O)(=O)c1cccc(F)c1  0.5

C8H8N2O:

isomer                     ΔH relative to the lowest isomer listed (kcal/mol)
C=C(C)c1ccnc(C=O)n1        25.1
C#CCc1ccc(C(N)=O)[nH]1     29.9
Nc1cccc2cc(O)[nH]c12       0.0
C=C(C)c1nccc(C=O)n1        22.0
O/N=C/c1cncc2c1CC2         68.2
N#Cc1occ2c1NCCC2           27.1
N#Cc1cc(C2CCC2)on1         63.3
N#CC[N@@]1C[C@@H]1c1ccco1  58.5
CN1CCc2occ(C#N)c21         45.1
C#Cc1cncnc1OCC             47.7
c1cc(C2=NCCO2)ccn1         16.3
N#Cc1cnccc1CCO             15.6